Computed positions (Å) and forces (eV/Å, ±0.009), distorted molecules. Atoms in the order of the SMILES, hydrogens last

C[Si](C)(C)C[C@H](O)C=O

Energy above the relaxed shape: 0.231 eV

atom x y z Fx Fy Fz
C1 -0.971 -1.569 -1.932 -0.023 -0.019 -0.020
Si2 -0.767 -0.521 -0.399 0.029 0.037 0.033
C3 -2.089 0.791 -0.358 0.006 -0.013 0.017
C4 -0.860 -1.591 1.128 -0.007 0.002 0.007
C5 0.950 0.268 -0.480 0.170 -0.150 -0.173
C6 1.470 0.740 0.877 0.105 -1.073 -0.436
O7 0.492 1.481 1.511 1.593 3.905 1.096
C8 2.771 1.478 0.700 -0.197 0.049 0.074
O9 2.917 2.621 1.065 -0.107 0.077 0.074
H10 -0.871 -0.966 -2.836 0.002 -0.001 -0.003
H11 -1.957 -2.037 -1.956 0.022 0.008 0.002
H12 -0.224 -2.364 -1.978 -0.005 0.006 0.006
H13 -2.026 1.439 -1.233 -0.003 0.007 -0.013
H14 -3.083 0.341 -0.347 -0.016 -0.003 -0.005
H15 -1.979 1.412 0.531 -0.003 -0.007 -0.010
H16 -0.077 -2.350 1.135 0.006 -0.012 -0.001
H17 -1.820 -2.107 1.179 -0.004 -0.007 0.000
H18 -0.758 -0.987 2.030 -0.001 0.002 -0.007
H19 0.921 1.117 -1.172 0.000 -0.009 0.009
H20 1.649 -0.463 -0.897 0.011 -0.020 -0.072
H21 1.685 -0.139 1.499 0.203 -0.132 -0.100
H22 0.997 2.394 1.716 -1.740 -2.634 -0.492
H23 3.583 0.928 0.198 -0.042 -0.012 0.015

N#CCOO

Energy above the relaxed shape: 0.308 eV

atom x y z Fx Fy Fz
N1 1.390 1.579 1.057 -3.244 -2.608 -3.655
C2 0.695 0.998 0.248 3.886 2.792 3.896
C3 -0.087 0.220 -0.708 0.291 0.780 -0.797
O4 -0.196 -1.099 -0.361 0.946 -1.604 -1.082
O5 -0.930 -1.194 0.824 0.347 -0.155 1.862
H6 0.359 0.251 -1.725 -0.194 -0.032 0.727
H7 -1.057 0.648 -0.727 -1.033 0.602 -0.301
H8 -0.202 -1.367 1.476 -0.999 0.224 -0.652

CC(C)C[C@H](Br)C(N)=O

Energy above the relaxed shape: 8.397 eV

atom x y z Fx Fy Fz
C1 -0.614 -1.636 1.852 2.176 -2.871 9.383
C2 -0.793 -1.031 0.590 1.622 7.561 2.534
C3 -1.962 -0.041 0.606 -3.914 -7.669 -2.957
C4 0.464 -0.096 0.265 -0.087 1.051 1.662
C5 0.220 0.655 -1.109 3.723 0.310 2.717
Br6 -0.018 -0.621 -2.446 -0.110 -0.523 -1.274
C7 1.523 1.605 -1.195 -5.379 0.432 1.766
N8 2.525 1.120 -1.839 6.348 21.555 17.951
O9 1.448 2.681 -0.588 0.686 -1.376 -0.887
H10 -0.358 -0.841 2.783 -1.280 -1.669 -2.358
H11 -1.544 -2.400 2.302 2.557 2.336 -1.565
H12 0.456 -2.302 2.116 -2.936 1.463 -1.623
H13 -0.832 -1.823 0.040 -0.862 -3.843 -4.796
H14 -2.185 0.657 1.259 0.486 3.592 3.410
H15 -3.038 -0.809 0.939 2.821 1.918 -1.174
H16 -2.216 0.236 -0.401 -0.208 0.381 -0.295
H17 0.416 1.010 1.156 0.483 -3.708 -2.442
H18 1.476 -0.757 0.343 -2.177 1.989 -0.329
H19 -0.594 1.309 -0.978 -0.999 0.534 -0.289
H20 3.210 2.108 -1.839 -1.717 -4.322 -0.650
H21 2.481 0.603 -2.401 -1.235 -17.142 -18.785

C=CCCSC[S@](C)=O

Energy above the relaxed shape: 0.246 eV

atom x y z Fx Fy Fz
C1 -0.611 -2.440 1.882 -0.158 -0.040 0.008
C2 -0.363 -1.137 2.012 0.957 -0.415 -0.096
C3 1.063 -0.589 1.968 -4.059 4.300 0.935
C4 1.175 0.536 0.895 0.505 -0.731 0.177
S5 1.271 -0.111 -0.799 0.010 0.058 -0.112
C6 -0.454 -0.293 -1.257 -0.028 -0.005 0.039
S7 -1.382 1.229 -1.627 0.013 -0.007 -0.009
C8 -0.337 1.835 -2.948 0.006 0.021 0.012
O9 -1.198 2.157 -0.483 0.009 -0.001 0.010
H10 0.194 -3.150 1.732 -0.039 0.011 0.004
H11 -1.618 -2.829 1.927 -0.008 -0.037 -0.010
H12 -1.191 -0.449 2.157 0.223 0.110 0.001
H13 1.190 -0.036 2.939 0.232 -0.639 -0.623
H14 1.755 -1.307 1.857 2.397 -2.502 -0.430
H15 2.128 1.047 1.028 0.019 0.058 -0.060
H16 0.390 1.288 0.923 -0.083 -0.167 0.196
H17 -1.016 -0.791 -0.468 0.013 0.016 -0.015
H18 -0.494 -0.910 -2.155 0.001 -0.011 -0.013
H19 -0.739 2.804 -3.231 0.002 -0.005 -0.001
H20 0.681 1.933 -2.573 -0.011 -0.004 -0.002
H21 -0.385 1.148 -3.790 0.000 -0.012 -0.012